Deprotonation enthalpy by substituent, computed (gas phase, 298.15 K, machine-learned potential, ±2 kJ/mol)

| substituent | molecule | product | deprotonation enthalpy (kJ/mol) |
| --- | --- | --- | --- |
| nitro | O=[N+]([O-])C1CN([N+](=O)[O-])CCO1 | O=[N+]([O-])[C-]1CN([N+](=O)[O-])CCO1 | 1434 |
| formyl | O=CC1CN([N+](=O)[O-])CCO1 | O=C[C-]1CN([N+](=O)[O-])CCO1 | 1464 |
| acetyl | CC(=O)C1CN([N+](=O)[O-])CCO1 | CC(=O)[C-]1CN([N+](=O)[O-])CCO1 | 1480 |
| carboxy | O=C(O)C1CN([N+](=O)[O-])CCO1 | O=C(O)[C-]1CN([N+](=O)[O-])CCO1 | 1483 |
| methylsulfonyl | CS(=O)(=O)C1CN([N+](=O)[O-])CCO1 | CS(=O)(=O)[C-]1CN([N+](=O)[O-])CCO1 | 1485 |
| cyano | N#CC1CN([N+](=O)[O-])CCO1 | N#C[C-]1CN([N+](=O)[O-])CCO1 | 1492 |
| methoxycarbonyl | COC(=O)C1CN([N+](=O)[O-])CCO1 | COC(=O)[C-]1CN([N+](=O)[O-])CCO1 | 1495 |
| carbamoyl | NC(=O)C1CN([N+](=O)[O-])CCO1 | NC(=O)[C-]1CN([N+](=O)[O-])CCO1 | 1512 |